# Electron affinities of radicals, calculated (isolated molecules, 298.15 K, machine-learned potential, ±0.02 eV)

radical: anion, electron affinity (eV)
C=CC1C[C](OC(C)=O)C(=O)O1: C=CC1C[C-](OC(C)=O)C(=O)O1, 2.074
[CH2]C(=O)OC1CC(C=C)OC1=O: C=CC1CC(OC([CH2-])=O)C(=O)O1, 2.243